## Calculated heats of reaction (gas phase, 298.15 K, ±2 to 5 kJ/mol)

| reaction | heat of reaction (kJ/mol) |
| --- | --- |
| CN(C)C1(F)OCCS1=O + O = CN(C)C1(F)OCCS1 + OO | 198 |
| CN(CCl)C1(F)OCCS1 + Cl = CN(C)C1(F)OCCS1 + ClCl | 127 |
| CN(C)C1(F)OCC(Cl)S1 + Cl = CN(C)C1(F)OCCS1 + ClCl | 120 |
| CN(C)C(C)(C)N = CN(C)C1(N)CC1 + [H][H] | 146 |
| CN(CCl)C1(N)CC1 + Cl = CN(C)C1(N)CC1 + ClCl | 145 |
| CN(C)C1(N)CC1Cl + Cl = CN(C)C1(N)CC1 + ClCl | 113 |
| CCC(N)N(C)C = CN(C)C1(N)CC1 + [H][H] | 139 |
| CC(Cl)C(C)(N=Cc1c[nH]cn1)N(C)C = CN(C)C1(N=Cc2c[nH]cn2)CCC1Cl + [H][H] | 123 |
| CN(C)C1(NCc2c[nH]cn2)CCC1Cl = CN(C)C1(N=Cc2c[nH]cn2)CCC1Cl + [H][H] | 73 |
| CN(C)C1(N=Cc2c[nH]cn2)CCC1(Cl)Cl + Cl = CN(C)C1(N=Cc2c[nH]cn2)CCC1Cl + ClCl | 110 |
| CN(C)C1(N=Cc2c[nH]cn2)CCC1O + Cl = CN(C)C1(N=Cc2c[nH]cn2)CCC1Cl + O | -15 |
| CCC(Cl)C(N=Cc1c[nH]cn1)N(C)C = CN(C)C1(N=Cc2c[nH]cn2)CCC1Cl + [H][H] | 133 |
| CN(C)C1(N=Cc2nc[nH]c2Cl)CCC1Cl + Cl = CN(C)C1(N=Cc2c[nH]cn2)CCC1Cl + ClCl | 96 |
| CN(C)C1(N=Cc2c[nH]c(Cl)n2)CCC1Cl + Cl = CN(C)C1(N=Cc2c[nH]cn2)CCC1Cl + ClCl | 108 |
| CN(C)C1(N=Cc2c[nH]cn2)C(Cl)CC1Cl + Cl = CN(C)C1(N=Cc2c[nH]cn2)CCC1Cl + ClCl | 120 |
| CN(C)C1(NCC2CCCC(C(=O)O)(N(C)C)C2)CCC(Cl)O1 + Cl = CN(C)C1(NCC2CCCC(C(=O)O)(N(C)C)C2)CCCO1 + ClCl | 140 |
| COC(=O)C1(N(C)C)CCCC(CNC2(N(C)C)CCCO2)C1 + O = CN(C)C1(NCC2CCCC(C(=O)O)(N(C)C)C2)CCCO1 + CO | 16 |
| CN(C)C1(C)CCCC(CNC2(N(C)C)CCCO2)C1 + O=CO = CN(C)C1(NCC2CCCC(C(=O)O)(N(C)C)C2)CCCO1 + C | -35 |
| CC1CCCC(C(=O)O)(N(C)C)C1 + CNC1(N(C)C)CCCO1 = CN(C)C1(NCC2CCCC(C(=O)O)(N(C)C)C2)CCCO1 + C | -15 |
| CN(C)C1CCCC(CNC2(N(C)C)CCCO2)C1 + O=C=O = CN(C)C1(NCC2CCCC(C(=O)O)(N(C)C)C2)CCCO1 | 18 |
| CNC(=O)C1(N(C)C)CCCC(CNC2(N(C)C)CCCO2)C1 + O = CN(C)C1(NCC2CCCC(C(=O)O)(N(C)C)C2)CCCO1 + CN | 28 |
| CN(C)C1(NCC2CCCC(C(=O)O)(N(C)CCl)C2)CCCO1 + Cl = CN(C)C1(NCC2CCCC(C(=O)O)(N(C)C)C2)CCCO1 + ClCl | 126 |
| CCCC(OC(=O)c1nn[nH]n1)N(C)C = CN(C)C1(OC(=O)c2nn[nH]n2)CCC1 + [H][H] | 138 |
| CN(C)C1(O)CCC1 + O=C(O)c1nn[nH]n1 = CN(C)C1(OC(=O)c2nn[nH]n2)CCC1 + O | -13 |
| CN(CCl)C1(OC(=O)c2nn[nH]n2)CCC1 + Cl = CN(C)C1(OC(=O)c2nn[nH]n2)CCC1 + ClCl | 134 |
| CCC(C)(OC(=O)c1nn[nH]n1)N(C)C = CN(C)C1(OC(=O)c2nn[nH]n2)CCC1 + [H][H] | 136 |
| CN(C)C1(OC(=O)c2nn[nH]n2)CCC1Cl + Cl = CN(C)C1(OC(=O)c2nn[nH]n2)CCC1 + ClCl | 122 |
| CN(CCl)C12CCC1CC2 + Cl = CN(C)C12CCC1CC2 + ClCl | 145 |
| CN(C)C12CCC1(Cl)CC2 + Cl = CN(C)C12CCC1CC2 + ClCl | 142 |
| CCC1(N(C)C)CCC1 = CN(C)C12CCC1CC2 + [H][H] | 137 |
| CCC1CCC1N(C)C = CN(C)C12CCC1CC2 + [H][H] | 148 |
| COC(=O)C1(F)Cc2[nH]c(C(F)F)nc2CC(S)C1N(C)C + O = CN(C)C1C(S)Cc2nc(C(F)F)[nH]c2CC1(F)C(=O)O + CO | 14 |
| CN(C)C1C(S)C(Cl)c2nc(C(F)F)[nH]c2CC1(F)C(=O)O + Cl = CN(C)C1C(S)Cc2nc(C(F)F)[nH]c2CC1(F)C(=O)O + ClCl | 105 |
| CN(C)C1C(F)Cc2[nH]c(C(F)F)nc2CC1S + O=C=O = CN(C)C1C(S)Cc2nc(C(F)F)[nH]c2CC1(F)C(=O)O | 29 |
| CN(CCl)C1C(S)Cc2nc(C(F)F)[nH]c2CC1(F)C(=O)O + Cl = CN(C)C1C(S)Cc2nc(C(F)F)[nH]c2CC1(F)C(=O)O + ClCl | 132 |
| CN(C)C1C(S)Cc2nc(C(F)F)[nH]c2CC1(C)F + O=CO = CN(C)C1C(S)Cc2nc(C(F)F)[nH]c2CC1(F)C(=O)O + C | -23 |
| CNC(=O)C1(F)Cc2[nH]c(C(F)F)nc2CC(S)C1N(C)C + O = CN(C)C1C(S)Cc2nc(C(F)F)[nH]c2CC1(F)C(=O)O + CN | 42 |
| Cc1nc2c([nH]1)CC(F)(C(=O)O)C(N(C)C)C(S)C2 + FCF = CN(C)C1C(S)Cc2nc(C(F)F)[nH]c2CC1(F)C(=O)O + C | -20 |